**Calculated electron affinities of radicals (isolated molecules, 298.15 K, ±0.02 eV)**

| radical | anion | electron affinity (eV) |
| --- | --- | --- |
| C[C](Cc1ccccc1)C(N)=O | C[C-](Cc1ccccc1)C(N)=O | 1.501 |
| C[C](Cc1ccccc1)S(C)(=O)=O | C[C-](Cc1ccccc1)S(C)(=O)=O | 1.889 |
| CC([CH]S(C)(=O)=O)Cc1ccccc1 | CC([CH-]S(C)(=O)=O)Cc1ccccc1 | 2.069 |
| [CH2]S(=O)(=O)CC(C)Cc1ccccc1 | [CH2-]S(=O)(=O)CC(C)Cc1ccccc1 | 2.306 |
| [CH2]S(=O)(=O)C(C)Cc1ccccc1 | [CH2-]S(=O)(=O)C(C)Cc1ccccc1 | 2.350 |
| CC(Cc1ccccc1)C([NH])=O | CC(Cc1ccccc1)C([NH-])=O | 3.009 |